**Electron affinities of radicals, calculated (isolated molecules, 298.15 K, ±0.02 eV)**

radical: anion; electron affinity (eV)
[CH2]C(=O)NN1CCN(CO)CC1: [CH2-]C(=O)NN1CCN(CO)CC1; 1.760
C=C[C](OCC=CF)C(=O)OC: C=C[C-](OCC=CF)C(=O)OC; 1.780
CC(=O)[N]N1CCN(CO)CC1: CC(=O)[N-]N1CCN(CO)CC1; 1.866
C#Cc1ccc2cccc(OC([CH2])=O)c2c1: C#Cc1ccc2cccc(OC([CH2-])=O)c2c1; 2.393
CC(=O)NN1CCN(C[O])CC1: CC(=O)NN1CCN(C[O-])CC1; 2.462
[C]#Cc1ccc2cccc(OC(C)=O)c2c1: [C-]#Cc1ccc2cccc(OC(C)=O)c2c1; 3.347